# Calculated conformers (gas phase, atoms numbered as in the SMILES, hydrogens last, machine-learned potential, ±0.4 kJ/mol)

## Fc1ccc(CCc2ccncc2)cc1

{"conformer": "1", "shape": "C4-C5-C6-C7 -83°; C5-C6-C7-C8 -62°; C6-C7-C8-C9 -82°", "relative_energy_kj_per_mol": 0.0}
{"conformer": "2", "shape": "C4-C5-C6-C7 83°; C5-C6-C7-C8 64°; C6-C7-C8-C9 84°", "relative_energy_kj_per_mol": 0.0}
{"conformer": "3", "shape": "C4-C5-C6-C7 89°; C5-C6-C7-C8 -180°; C6-C7-C8-C9 89°", "relative_energy_kj_per_mol": 3.3}

## C=C[C@@H](O/C=C\C1CC1)c1cccs1

{"conformer": "1", "shape": "C1-C2-C3-O4 -136°; C2-C3-O4-C5 -168°; C3-O4-C5-C6 179°; C5-C6-C7-C8 146°; C2-C3-C10-C11 104°", "relative_energy_kj_per_mol": 0.0}
{"conformer": "2", "shape": "C1-C2-C3-O4 -6°; C2-C3-O4-C5 -79°; C3-O4-C5-C6 158°; C5-C6-C7-C8 147°; C2-C3-C10-C11 134°", "relative_energy_kj_per_mol": 1.3}
{"conformer": "3", "shape": "C1-C2-C3-O4 123°; C2-C3-O4-C5 -173°; C3-O4-C5-C6 169°; C5-C6-C7-C8 -147°; C2-C3-C10-C11 113°", "relative_energy_kj_per_mol": 1.7}
{"conformer": "4", "shape": "C1-C2-C3-O4 0°; C2-C3-O4-C5 -168°; C3-O4-C5-C6 -152°; C5-C6-C7-C8 -143°; C2-C3-C10-C11 -49°", "relative_energy_kj_per_mol": 2.3}